# Geometry, computed (isolated molecules, Å, at the energy minimum)

32
C9H18O3SSi
H 1.882 1.930 -0.053
H 2.351 1.393 -1.672
H -1.399 -0.569 -2.638
C 1.729 1.157 -0.807
C -2.599 0.949 -0.069
H 0.033 2.856 -2.992
O -0.906 -0.495 0.797
C -0.340 -0.437 -2.412
C -3.490 -0.043 -0.077
H -0.660 -2.632 1.876
C -0.021 -0.580 1.786
C 0.172 -2.014 2.200
H 0.029 -1.335 -1.915
H 2.880 -2.029 3.309
H 2.680 -0.691 2.132
H 2.064 0.200 -0.405
H 0.198 -0.327 -3.355
S 1.649 -2.718 1.389
O 0.575 0.348 2.277
H -4.521 0.147 -0.336
H -3.208 -1.054 0.177
H 3.836 -2.021 1.803
C -0.610 2.628 -2.140
C 2.885 -1.751 2.256
Si -0.056 1.041 -1.321
H -2.913 1.952 -0.338
O 1.639 -2.238 -0.013
H 0.318 -2.088 3.275
C -1.148 0.825 0.241
H -1.634 2.554 -2.507
H -0.860 1.568 0.988
H -0.555 3.473 -1.452

Structure: C=C[C@@H](OC(=O)C[S@](C)=O)[Si](C)(C)C

33
C13H16O3S
O 2.785 -0.965 1.503
C 0.839 -0.344 -2.024
O -0.352 -0.789 1.994
C -1.906 -2.199 0.942
H -2.202 -0.120 1.337
C -3.178 -2.530 1.149
C -1.154 0.937 -2.366
C 2.476 1.643 1.240
C -1.411 -0.791 1.001
C 0.369 -0.761 -0.784
H -3.918 -1.783 1.401
S 2.804 0.257 2.335
H 3.382 1.777 0.655
H -1.168 -2.949 0.684
H -1.751 1.603 -2.975
C 0.088 0.508 -2.833
H 1.807 -0.687 -2.366
H 1.314 1.200 3.934
C -1.628 0.531 -1.125
H 1.375 0.299 -4.541
H 1.254 -0.591 3.880
H 1.070 1.967 -4.067
C 1.246 0.324 3.293
H 2.268 2.533 1.830
C -0.872 -0.321 -0.327
O -0.517 1.455 2.134
H 0.986 -1.392 -0.158
H -3.513 -3.554 1.063
C 0.024 0.418 2.427
C 0.616 0.979 -4.159
H -0.182 1.051 -4.897
H -2.587 0.887 -0.771
H 1.636 1.406 0.590

Structure: C=C[C@@H](OC(=O)C[S@](C)=O)c1ccc(C)cc1